## Computed bond dissociation enthalpies (isolated molecules, 298.15 K, some bonds left out, machine-learned potential, ±0.5 kcal/mol)

### COP(=O)(OC)OCS(C)=O

| bond | radicals formed | bond dissociation enthalpy (kcal/mol) |
| --- | --- | --- |
| C-S | [CH2]OP(=O)(OC)OC + C[S]=O | 52.4 |
| C-S | COP(=O)(OC)OC[S]=O + [CH3] (methyl radical) | 56.2 |
| C-O | COP([O])(=O)OC + [CH2]S(C)=O | 89.7 |
| C-O | [CH3] (methyl radical) + COP([O])(=O)OCS(C)=O | 90.9 |
| C-H | COP(=O)(OC)O[CH]S(C)=O + [H] (hydrogen atom) | 97.7 |
| C-H | [CH2]OP(=O)(OC)OCS(C)=O + [H] (hydrogen atom) | 101.4 |
| C-H | [CH2]S(=O)COP(=O)(OC)OC + [H] (hydrogen atom) | 102.7 |
| O-P | C[O] (methoxy radical) + CO[P](=O)OCS(C)=O | 113.1 |

### C#CC1CCOC1

| bond | radicals formed | bond dissociation enthalpy (kcal/mol) |
| --- | --- | --- |
| C-H | C#C[C]1CCOC1 + [H] (hydrogen atom) | 86.1 |
| C-H | C#CC1C[CH]OC1 + [H] (hydrogen atom) | 93.6 |
| C-H | C#CC1[CH]OCC1 + [H] (hydrogen atom) | 94.2 |
| C-H | C#CC1[CH]COC1 + [H] (hydrogen atom) | 98.9 |
| C-C | [C]#C + [CH]1CCOC1 | 122.5 |
| C-H | [C]#CC1CCOC1 + [H] (hydrogen atom) | 133.3 |

### CCc1cc(C(=O)O)cc(F)n1

| bond | radicals formed | bond dissociation enthalpy (kcal/mol) |
| --- | --- | --- |
| C-C | [CH3] (methyl radical) + [CH2]c1cc(C(=O)O)cc(F)n1 | 78.8 |
| C-H | C[CH]c1cc(C(=O)O)cc(F)n1 + [H] (hydrogen atom) | 86.9 |
| C-C | [CH2]C (ethyl radical) + O=C(O)c1c[c]nc(F)c1 | 101.5 |
| C-H | [CH2]Cc1cc(C(=O)O)cc(F)n1 + [H] (hydrogen atom) | 102.1 |
| C-C | CCc1c[c]cc(F)n1 + O=[C]O | 104.8 |
| C-O | CCc1cc([C]=O)cc(F)n1 + [OH] (hydroxyl radical) | 110.4 |
| O-H | CCc1cc(C([O])=O)cc(F)n1 + [H] (hydrogen atom) | 110.6 |
| C-H | CCc1[c]c(C(=O)O)cc(F)n1 + [H] (hydrogen atom) | 115.6 |
| C-H | CCc1cc(C(=O)O)[c]c(F)n1 + [H] (hydrogen atom) | 116.6 |
| C-F | CCc1cc(C(=O)O)c[c]n1 + [F] (fluorine atom) | 126.1 |

### CP(C)C=CS

| bond | radicals formed | bond dissociation enthalpy (kcal/mol) |
| --- | --- | --- |
| C-P | [CH3] (methyl radical) + C[P]C=CS | 68.7 |
| S-H | CP(C)C=C[S] + [H] (hydrogen atom) | 80.0 |
| C-P | C[P]C + [CH]=CS | 85.8 |
| C-S | [CH]=CP(C)C + [SH] (sulfanyl radical) | 86.5 |
| C-H | [CH2]P(C)C=CS + [H] (hydrogen atom) | 97.8 |
| C-H | CP(C)[C]=CS + [H] (hydrogen atom) | 101.4 |
| C-H | CP(C)C=[C]S + [H] (hydrogen atom) | 104.6 |